**Spider of single atoms of N, N38, calculated**

Start (Å):
N 0.81 1.21 0.04
N -0.32 1.27 -0.01
N -1.23 0.72 -0.01
N -1.13 -0.56 0.05
N -0.24 -1.26 0.01
N 0.89 -1.12 -0.04
N 2.50 1.19 0.50
N 3.60 1.46 1.14
N 4.51 1.89 0.13
N 5.15 2.13 -0.88
N 0.99 2.43 0.65
N 1.63 3.68 1.11
N 1.85 4.37 0.05
N 2.06 5.25 -0.92
N -1.09 2.46 0.72
N -1.52 3.61 1.11
N -1.75 4.33 0.10
N -2.20 5.24 -0.87
N -2.49 1.01 0.69
N -3.65 1.39 1.13
N -4.39 1.89 0.12
N -5.18 2.07 -1.01
N -2.61 -1.10 0.60
N -3.45 -1.55 1.17
N -4.43 -1.78 0.02
N -5.33 -2.20 -0.91
N -1.11 -2.58 0.70
N -1.52 -3.69 1.13
N -1.81 -4.41 0.15
N -2.14 -5.27 -0.88
N 1.07 -2.51 0.67
N 1.47 -3.43 1.18
N 1.88 -4.45 -0.05
N 2.21 -5.31 -0.93
N 2.50 -1.03 0.61
N 3.56 -1.46 1.16
N 4.40 -1.87 -0.02
N 5.23 -2.19 -0.88

Relaxed: N18 and 10 N2 (nitrogen)
Energy released: 74.8 eV, ±2%

Heated to 2200 K, 1.5 ps at each temperature: 2 N3 and 16 N2 (nitrogen)

---

**Table of single atoms of H and O, H10O11**

Start (Å):
O -1.97 -1.27 -0.02
O -0.08 -1.21 0.02
H 0.88 -1.38 -0.04
O 1.68 -1.35 -0.07
H 1.87 -0.51 0.02
O 1.86 0.40 0.03
H 1.78 1.21 -0.10
O 0.96 1.27 -0.01
H 0.07 1.32 -0.04
O -0.82 1.34 0.02
H -1.77 1.30 0.03
O -1.86 0.53 -0.06
H -1.89 -0.33 -0.00
O -2.00 -1.30 -0.91
H -1.90 -1.27 -1.95
O -1.97 1.27 -0.88
H -1.81 1.21 -1.81
O 1.95 -1.42 -0.98
H 1.90 -1.24 -1.78
O 1.98 1.22 -0.97
H 1.84 1.16 -1.84

Relaxed: 2 H2O2, 2 HO2, H2O (water) and 2 HO
Energy released: 2492 kcal/mol, ±2%

Heated to 2200 K, 1.5 ps at each temperature: H2O3, 2 H2O2, H2O, HO2 and HO